## Computed conformers (isolated molecules, atoms numbered as in the SMILES, hydrogens last, machine-learned potential, ±0.1 kcal/mol)

### C[Si](C)(C)c1ccc(N(CO)C(=O)c2ccno2)s1

conformer: shape, energy above the lowest (kcal/mol)
- 1: C1-Si2-C5-C6 -112°; C7-C8-N9-C10 -96°; C8-N9-C10-O11 90°; N9-C10-O11-H33 70°; C8-N9-C12-O13 -156°; hydrogen bond O11-H···O13 2.26 Å, 0.00
- 2: C1-Si2-C5-C6 127°; C7-C8-N9-C10 87°; C8-N9-C10-O11 92°; N9-C10-O11-H33 70°; C8-N9-C12-O13 -159°; hydrogen bond O11-H···O13 2.25 Å, 0.00
- 3: C1-Si2-C5-C6 106°; C7-C8-N9-C10 86°; C8-N9-C10-O11 93°; N9-C10-O11-H33 71°; C8-N9-C12-O13 -162°; hydrogen bond O11-H···O13 2.28 Å, 0.71
- 4: C1-Si2-C5-C6 135°; C7-C8-N9-C10 -169°; C8-N9-C10-O11 -86°; N9-C10-O11-H33 71°; C8-N9-C12-O13 -10°, 4.55

### CNc1ccc(C(C)C)c(/C=C/C2Cc3ccccc3C2)c1

- 1: C1-N2-C3-C4 -19°; C5-C6-C7-C8 -21°; C6-C10-C11-C12 145°; C11-C12-C13-C14 -122°, 0.00
- 2: C1-N2-C3-C4 -165°; C5-C6-C7-C8 92°; C6-C10-C11-C12 -147°; C11-C12-C13-C14 -120°, 0.05
- 3: C1-N2-C3-C4 18°; C5-C6-C7-C8 93°; C6-C10-C11-C12 -143°; C11-C12-C13-C14 123°, 0.20
- 4: C1-N2-C3-C4 -165°; C5-C6-C7-C8 102°; C6-C10-C11-C12 149°; C11-C12-C13-C14 -120°, 0.38
- 5: C1-N2-C3-C4 18°; C5-C6-C7-C8 21°; C6-C10-C11-C12 -142°; C11-C12-C13-C14 -3°, 0.83

### CP(C)c1ncc(C(C)(C)C)nc1Cl

- 1: C1-P2-C4-N5 108°; C6-C7-C8-C9 -2°, 0.00
- 2: C1-P2-C4-N5 50°; C6-C7-C8-C9 121°, 1.64
- 3: C1-P2-C4-N5 128°; C6-C7-C8-C9 0°, 4.62
- 4: C1-P2-C4-N5 128°; C6-C7-C8-C9 -180°, 5.54

### O=C(/C=C\Br)CC(F)F

- 1: O1-C2-C3-C4 -168°; O1-C2-C6-C7 -13°; C2-C6-C7-F8 -72°, 0.00
- 2: O1-C2-C3-C4 1°; O1-C2-C6-C7 15°; C2-C6-C7-F8 73°, 0.70
- 3: O1-C2-C3-C4 6°; O1-C2-C6-C7 49°; C2-C6-C7-F8 70°, 0.97
- 4: O1-C2-C3-C4 11°; O1-C2-C6-C7 77°; C2-C6-C7-F8 65°, 1.00

### C=C[C@@H]1[C@@H](NC)CCC[C@H]1S(N)(=O)=O

- 1: C1-C2-C3-C4 -115°; C3-C4-N5-C6 -166°; C9-C10-S11-N12 -161°; C10-S11-N12-H31 -100°; C2 on C3 equatorial; N5 on C4 equatorial; S11 on C10 equatorial, 0.00
- 2: C1-C2-C3-C4 -106°; C3-C4-N5-C6 -168°; C9-C10-S11-N12 80°; C10-S11-N12-H31 -131°; C2 on C3 equatorial; N5 on C4 equatorial; S11 on C10 equatorial, 0.60
- 3: C1-C2-C3-C4 -116°; C3-C4-N5-C6 61°; C9-C10-S11-N12 -162°; C10-S11-N12-H31 -98°; C2 on C3 equatorial; N5 on C4 equatorial; S11 on C10 equatorial, 1.18
- 4: C1-C2-C3-C4 -109°; C3-C4-N5-C6 -166°; C9-C10-S11-N12 -50°; C10-S11-N12-H31 111°; C2 on C3 equatorial; N5 on C4 equatorial; S11 on C10 equatorial, 1.35
- 5: C1-C2-C3-C4 -126°; C3-C4-N5-C6 -173°; C9-C10-S11-N12 -160°; C10-S11-N12-H31 -93°; C2 on C3 equatorial; N5 on C4 equatorial; S11 on C10 equatorial, 2.09

### C=C[C@H]1[C@@H](NC)CCC[C@@H]1S(N)(=O)=O

- 1: C1-C2-C3-C4 118°; C3-C4-N5-C6 -160°; C9-C10-S11-N12 164°; C10-S11-N12-H31 95°; C2 on C3 equatorial; N5 on C4 axial; S11 on C10 equatorial, 0.00
- 2: C1-C2-C3-C4 114°; C3-C4-N5-C6 -108°; C9-C10-S11-N12 163°; C10-S11-N12-H31 99°; C2 on C3 equatorial; N5 on C4 axial; S11 on C10 equatorial, 0.06
- 3: C1-C2-C3-C4 119°; C3-C4-N5-C6 -63°; C9-C10-S11-N12 169°; C10-S11-N12-H31 124°; C2 on C3 axial; N5 on C4 equatorial; S11 on C10 axial, 0.69
- 4: C1-C2-C3-C4 118°; C3-C4-N5-C6 -63°; C9-C10-S11-N12 62°; C10-S11-N12-H31 -122°; C2 on C3 axial; N5 on C4 equatorial; S11 on C10 axial, 0.69
- 5: C1-C2-C3-C4 109°; C3-C4-N5-C6 -171°; C9-C10-S11-N12 171°; C10-S11-N12-H31 120°; C2 on C3 axial; N5 on C4 equatorial; S11 on C10 axial, 0.98